# Torsional profiles (calculated, gas phase, the rest relaxed at each angle, atoms numbered as in the SMILES, hydrogens last, machine-learned potential, ±0.1 kcal/mol)

## O=c1cc(OC(F)(F)F)oc2ccccc12

C3-C4-O5-C6 angle (degrees): energy (kcal/mol)
0: 0.0
15: 0.1
30: 0.3
45: 0.6
60: 0.6
75: 0.5
90: 0.5
105: 0.7
120: 0.5
135: 0.2
150: 0.3
165: 0.6
180: 0.7
195: 0.6
210: 0.3
225: 0.2
240: 0.5
255: 0.7
270: 0.5
285: 0.5
300: 0.6
315: 0.6
330: 0.3
345: 0.1

## O=C=C/C=C/c1ccncc1

C2-C3-C4-C5 angle (degrees): energy (kcal/mol)
0: 1.5
15: 1.6
30: 1.9
45: 2.6
60: 3.7
75: 4.9
90: 6.0
105: 6.1
120: 4.9
135: 3.1
150: 1.5
165: 0.4
180: 0.0
195: 0.4
210: 1.5
225: 3.1
240: 4.9
255: 6.1
270: 6.0
285: 4.9
300: 3.7
315: 2.6
330: 1.9
345: 1.6

## CCCN=C=O

C2-C3-N4-C5 angle (degrees): energy (kcal/mol)
0: 0.1
15: 0.1
30: 0.1
45: 0.1
60: 0.0
75: 0.0
90: 0.1
105: 0.2
120: 0.3
135: 0.3
150: 0.4
165: 0.4
180: 0.4
195: 0.4
210: 0.4
225: 0.3
240: 0.3
255: 0.2
270: 0.1
285: 0.0
300: 0.0
315: 0.1
330: 0.1
345: 0.1

## C=C(C)/C=C/[C@@H]1C[C@@H]1Cl

C1-C2-C4-C5 angle (degrees): energy (kcal/mol)
0: 3.8
15: 3.5
30: 3.2
45: 3.2
60: 3.9
75: 5.0
90: 6.0
105: 6.3
120: 5.5
135: 3.8
150: 1.8
165: 0.5
180: 0.0
195: 0.5
210: 1.8
225: 3.6
240: 5.3
255: 6.2
270: 5.9
285: 4.9
300: 3.9
315: 3.3
330: 3.2
345: 3.6

## C/C(O)=C/F

C1-C2-O3-H9 angle (degrees): energy (kcal/mol)
0: 4.1
15: 4.2
30: 4.5
45: 5.0
60: 5.6
75: 6.2
90: 6.4
105: 6.0
120: 4.9
135: 3.3
150: 1.6
165: 0.4
180: 0.0
195: 0.4
210: 1.6
225: 3.3
240: 4.9
255: 6.0
270: 6.4
285: 6.2
300: 5.6
315: 5.0
330: 4.5
345: 4.2

## CP(C)[C@@H]1CC=CC(=O)C1

C1-P2-C4-C5 angle (degrees): energy (kcal/mol)
0: 4.8
15: 5.6
30: 4.6
45: 2.8
60: 1.5
75: 0.9
90: 0.9
105: 1.7
120: 3.0
135: 3.5
150: 2.7
165: 1.3
180: 0.3
195: 0.0
210: 0.7
225: 2.1
240: 3.6
255: 4.0
270: 3.2
285: 2.1
300: 1.4
315: 1.3
330: 1.7
345: 3.1